A molecule relaxed and distorted, calculated positions (Å). Atoms in the order of the SMILES, hydrogens last

## C=C[C@H](N/C=C\CC#N)C(C)C

2.573 eV higher:
atom	x (Å)	y (Å)	z (Å)
C1	-1.875	-2.069	1.327
C2	-1.099	-2.180	0.238
C3	0.071	-1.289	-0.191
N4	0.131	-0.115	0.718
C5	1.326	0.284	1.199
C6	1.618	1.386	1.841
C7	0.620	2.468	2.079
C8	-0.147	2.954	0.857
N9	-0.635	3.178	-0.066
C10	-0.050	-0.864	-1.542
C11	-1.304	-0.062	-2.002
C12	1.143	-0.074	-2.127
H13	-2.695	-2.746	1.603
H14	-1.678	-1.356	2.049
H15	-1.325	-2.973	-0.463
H16	0.951	-1.895	-0.083
H17	-0.539	0.542	0.732
H18	2.246	-0.523	1.092
H19	2.648	1.638	2.159
H20	1.119	3.365	2.501
H21	-0.143	2.164	2.796
H22	-0.096	-1.874	-2.233
H23	-1.248	0.847	-1.422
H24	-1.367	0.110	-2.966
H25	-2.122	-0.637	-1.645
H26	1.142	0.035	-3.167
H27	2.133	-0.755	-1.877
H28	1.312	0.799	-1.553

Relaxed:
atom	x (Å)	y (Å)	z (Å)
C1	-1.869	-2.099	1.332
C2	-1.119	-2.211	0.238
C3	0.034	-1.316	-0.131
N4	0.146	-0.188	0.773
C5	1.371	0.246	1.213
C6	1.648	1.421	1.803
C7	0.617	2.488	2.067
C8	-0.112	2.877	0.854
N9	-0.699	3.121	-0.113
C10	-0.047	-0.907	-1.617
C11	-1.295	-0.087	-1.922
C12	1.208	-0.160	-2.049
H13	-2.680	-2.787	1.519
H14	-1.683	-1.325	2.061
H15	-1.328	-3.004	-0.473
H16	0.955	-1.897	-0.011
H17	-0.569	0.513	0.659
H18	2.168	-0.475	1.087
H19	2.658	1.603	2.133
H20	1.088	3.379	2.475
H21	-0.127	2.159	2.797
H22	-0.104	-1.844	-2.180
H23	-1.257	0.888	-1.433
H24	-1.370	0.098	-2.993
H25	-2.203	-0.599	-1.603
H26	1.172	0.059	-3.116
H27	2.108	-0.744	-1.854
H28	1.295	0.788	-1.518